Enthalpies of isomers (calculated, gas phase, 298.15 K)

C8H13ClO2S (±0.5 kcal/mol)

isomer,relative enthalpy (kcal/mol)
OCC[C@]12C[C@@H](Cl)S[C@H]1CCO2,0.0
CS(=O)(=O)[C@H]1C=CCC[C@@H]1CCl,6.3
CS(=O)(=O)[C@H]1CCC=C[C@@H]1CCl,6.7
C=C[C@]1(CCO)OCSC[C@@H]1Cl,23.6
C=C[C@H](Cl)C[C@@H](C=C)S(C)(=O)=O,26.0

C5H6N2O3S (±0.2 kcal/mol)

isomer,relative enthalpy (kcal/mol)
CS(=O)(=O)CC(=O)/N=C/C#N,0.0
CS(=O)(=O)CC(=O)/N=C\C#N,0.7

C14H24N2O6S (±0.3 kcal/mol)

isomer,relative enthalpy (kcal/mol)
NS(=O)(=O)[C@]1(NC(=O)[C@@H]2OCC[C@H]3CCOC[C@H]32)CCCCO1,0.0
NS(=O)(=O)[C@]1(NC(=O)[C@H]2OCC[C@H]3CCOC[C@@H]32)CCCCO1,3.2
NS(=O)(=O)[C@]1(NC(=O)[C@H]2OCC[C@@H]3CCOC[C@H]32)CCCCO1,4.4
NS(=O)(=O)[C@]1(NC(=O)[C@H]2OCC[C@@H]3CCOC[C@@H]32)CCCCO1,4.5

C8H15NO2 (±0.2 kcal/mol)

isomer,relative enthalpy (kcal/mol)
CC[C@@H]1CC[C@@H]([N+](=O)[O-])CC1,0.0
CC[C@@H]1CC[C@H]([N+](=O)[O-])CC1,1.9